# Calculated enthalpies of isomers (isolated molecules, 298.15 K)

## C6H16N3O2PS (±1 kJ/mol)

isomer: relative enthalpy (kJ/mol)
CP(C)N[C@@H]1CNC[C@H]1S(N)(=O)=O: 2.1
CP(C)N[C@@H]1CNC[C@@H]1S(N)(=O)=O: 0.0

## C11H15NO2 (±1 kJ/mol)

COC/C(CCc1ccccc1)=N/O: 0.0
COC/C(CCc1ccccc1)=N\O: 5.1

## C17H21Cl2NO2 (±1.3 kJ/mol)

O=C(N[C@@H]1C[C@H]2CCCCCC[C@@H]2O1)c1ccc(Cl)c(Cl)c1: 0.9
O=C(N[C@@H]1C[C@H]2CCCCCC[C@H]2O1)c1ccc(Cl)c(Cl)c1: 0.0
O=C(N[C@@H]1C[C@@H]2CCCCCC[C@H]2O1)c1ccc(Cl)c(Cl)c1: 6.6
O=C(N[C@@H]1C[C@@H]2CCCCCC[C@@H]2O1)c1ccc(Cl)c(Cl)c1: 9.8

## C8H14O3 (±0.9 kJ/mol)

CO[C@@H]1C[C@H](C(C)C)OC1=O: 0.7
CO[C@@H]1C[C@@H](C(C)C)OC1=O: 0.0

## C7H11NO (±0.8 kJ/mol)

N[C@@H]1C[C@@H]1/C=C\[C@@H]1CO1: 5.2
N[C@@H]1C[C@H]1/C=C/[C@H]1CO1: 0.0
N[C@@H]1C[C@@H]1/C=C/[C@@H]1CO1: 3.4
N[C@@H]1C[C@@H]1/C=C/[C@H]1CO1: 7.6

## C14H22N2OS2 (±3 kJ/mol)

C#C[C@@H]1SCC[C@@H]1C(=O)[C@@H]([C@H]1CNCSC1)N(C)C: 325.2
OCC[C@@H](Sc1cscn1)[C@@H]1CCCN[C@H]2CC[C@@H]12: 185.8
CC(=O)Nc1ncc(CS[C@@H]2CCC[C@H]2C(C)C)s1: 0.0

## C8H16FN (±1.9 kJ/mol)

CN(C)[C@H]1CC[C@@H](F)CC1: 0.0
CN(C)[C@@H]1CC[C@@H](CF)C1: 27.8
CN(C)[C@@H]1CCC[C@@H](F)C1: 0.2
CN(C)[C@@H]1CCCC[C@H]1F: 3.3

## C3H8N2O3S2 (±1.9 kJ/mol)

CS(=O)(=O)NC(=S)NCO: 11.4
CSNC(=O)NS(C)(=O)=O: 0.0
CONC(=S)NS(C)(=O)=O: 214.3